Reaction thermochemistry (computed, gas phase, 298.15 K, ±3 kJ/mol):

reaction	reaction enthalpy (kJ/mol)
CC(=O)Oc1ccnc(C)n1 + nitric acid, O[N+](=O)[O-] = CC(=O)Oc1cc([N+](=O)[O-])nc(C)n1 + water, O	-110.5
CC(=O)Oc1ccnc(C=O)n1 + nitric acid, O[N+](=O)[O-] = CC(=O)Oc1nc(C=O)ncc1[N+](=O)[O-] + water, O	-92.1
CC(=O)Oc1ccnc(CCO)n1 = CC(=O)Oc1ccnc(CC=O)n1 + hydrogen, [H][H]	85.9
CC(=O)Oc1ccnc(P(C)C)n1 + chlorine, ClCl = CP(C)c1nccc(OC(=O)CCl)n1 + hydrogen chloride, Cl	-93.6
CC(=O)Oc1ccncn1 + nitric acid, O[N+](=O)[O-] = CC(=O)Oc1ccnc([N+](=O)[O-])n1 + water, O	-101.3
CC(=O)Oc1nccc(Br)n1 + methane, C = ethane, CC + O=COc1nccc(Br)n1	45.2
CC(=O)Oc1nccc(C(=O)O)n1 + chlorine, ClCl = CC(=O)Oc1ncc(Cl)c(C(=O)O)n1 + hydrogen chloride, Cl	-93.0
CC(=O)Oc1nccc(C(C)=O)n1 + nitric acid, O[N+](=O)[O-] = CC(=O)Oc1ncc([N+](=O)[O-])c(C(C)=O)n1 + water, O	-81.6
CC(=O)Oc1nccc(C=O)n1 + chlorine, ClCl = CC(=O)Oc1nc(Cl)cc(C=O)n1 + hydrogen chloride, Cl	-123.7
CC(=O)Oc1nccc(CO)n1 + water, O = acetic acid, CC(=O)O + OCc1ccnc(O)n1	-33.9
CC(=O)Oc1nccc(F)n1 + water, O = acetic acid, CC(=O)O + Oc1nccc(F)n1	-34.9